Electron affinities of radicals, calculated (gas phase, 298.15 K, ±0.5 kcal/mol):

radical: anion | electron affinity (kcal/mol)
- C=CN(C(=O)c1ccc2ccccc2c1OCC)C1=NN=N[N]1: C=CN(C(=O)c1ccc2ccccc2c1OCC)c1nnn[n-]1 | 93.8
- CCC(CC[N]C(C)=O)CC(F)(F)F: CCC(CC[N-]C(C)=O)CC(F)(F)F | 66.8
- [CH2]C(=O)NCCC(CC)CC(F)(F)F: [CH2-]C(=O)NCCC(CC)CC(F)(F)F | 42.1
- C=CN1CCC([N]C(C)=O)CC1: C=CN1CCC([N-]C(C)=O)CC1 | 66.6
- [CH2]C(=O)NC1CCN(C=C)CC1: C=CN1CCC(NC([CH2-])=O)CC1 | 39.1
- [S]C=CC1CO1: [S-]C=CC1CO1 | 55.2
- O=[N+]([O-])C1=Cc2cccc(C3CC3)c2[N]1: O=[N+]([O-])c1cc2cccc(C3CC3)c2[n-]1 | 75.2
- C=CCC(C)([O])OC: C=CCC(C)([O-])OC | 58.6
- [CH2]C(=O)NN1CCN=N1: [CH2-]C(=O)NN1CCN=N1 | 45.5
- CC(=O)[N]N1CCN=N1: CC(=O)[N-]N1CCN=N1 | 55.4
- N=C[CH]C(N)=O: N=C[CH-]C(N)=O | 51.3
- [NH]C(=O)CC=N: N=CCC([NH-])=O | 73.2
- N#C[CH]c1ncccc1C1CC1: N#C[CH-]c1ncccc1C1CC1 | 51.7
- [O]B(O)C1OC1c1ccc(F)cc1: [O-]B(O)C1OC1c1ccc(F)cc1 | 80.2